# Geometry and vibrations of CC(C)(C)C#CC[N+](=O)[O-], C7H11NO2 (computed, gas phase, Å, at the energy minimum)

21
CC(C)(C)C#CC[N+](=O)[O-]
C 1.039 -1.125 0.034
H 0.204 1.664 2.098
H -2.431 -0.574 0.628
C -0.780 0.810 0.360
H 1.670 -3.136 0.181
H -2.713 1.043 1.289
H -1.648 -0.088 2.136
C -0.145 1.980 1.116
N 2.296 -2.335 -1.641
O 1.581 -3.111 -2.251
O 3.201 -1.671 -2.115
H -0.881 2.773 1.249
H 2.981 -1.918 0.285
C -1.249 1.278 -1.021
H -1.700 0.456 -1.575
H -0.414 1.667 -1.602
H 0.703 2.383 0.563
C -1.967 0.259 1.154
H -1.991 2.068 -0.905
C 0.219 -0.253 0.185
C 2.026 -2.170 -0.167

Vibrational wavenumbers, cm⁻¹: 2, 12, 59, 103, 148, 222, 258, 280, 280, 319, 353, 358, 397, 456, 544, 556, 592, 669, 792, 865, 925, 953, 954, 971, 1008, 1058, 1059, 1100, 1226, 1248, 1250, 1308, 1357, 1401, 1402, 1402, 1431, 1475, 1484, 1493, 1493, 1507, 1508, 1526, 1624, 2316, 3036, 3036, 3040, 3100, 3116, 3117, 3121, 3123, 3126, 3128, 3165
Zero-point energy: 454 kJ/mol
Entropy at 298.15 K (vibrations below 60 cm^-1 counted as 60): 443.3 J/(mol K)
Rotational constants (GHz): 2.721, 0.551, 0.549